Geometry (computed, isolated molecules, Å, at the energy minimum)

20
C8H10OS
H 2.476 -1.785 2.257
H 1.182 0.318 2.411
H -3.077 1.057 0.557
H 3.599 -1.156 1.058
H 1.646 -1.679 -1.342
C -0.088 1.001 0.829
H 2.668 -2.606 0.706
H -0.125 -0.223 -2.328
H -0.563 1.764 1.432
C 0.169 -0.129 -1.291
O -1.735 1.543 -2.691
H -3.067 -0.060 -0.849
C 2.627 -1.632 1.190
C 0.898 0.190 1.374
H -4.015 1.457 -0.911
C -3.118 0.979 -0.528
C 1.535 -0.784 0.603
C 1.159 -0.930 -0.732
C -0.455 0.823 -0.501
S -1.716 1.853 -1.243
SMILES: Cc1ccc([S@](C)=O)cc1

24
C5H14N2S2Si
H 1.027 2.144 -1.582
H 2.755 0.556 2.010
H 1.395 -0.437 2.521
H -3.235 -0.773 -1.328
N -0.485 -0.153 0.176
H -0.575 3.021 0.992
H 2.328 -0.880 1.087
H -0.457 -1.083 0.580
H -0.430 2.052 2.462
H -1.762 -3.279 -2.445
H -0.282 -2.685 -1.641
N -2.441 -0.979 -0.743
H 2.087 0.732 -1.486
S -2.203 -2.547 -0.192
H -0.961 -4.269 -1.206
C -1.574 0.077 -0.579
C 0.108 2.416 1.586
C -1.201 -3.253 -1.515
H 0.925 3.052 1.933
H 2.523 2.217 -0.639
C 1.916 -0.040 1.648
C 1.686 1.578 -0.926
Si 0.788 1.005 0.593
S -1.930 1.529 -1.310
SMILES: CSNC(=S)N[Si](C)(C)C

28
C12H15N
C -0.121 0.632 -0.268
H 0.185 1.129 2.320
C -0.708 1.358 -2.576
C 0.751 -2.587 1.520
H 0.364 -3.816 4.113
N -1.147 3.791 -3.160
H -0.846 -0.079 -4.114
C 1.194 -3.131 3.940
C -0.925 0.965 -3.841
C -0.365 0.365 -1.563
H -2.043 3.576 -3.577
H 0.145 3.100 -1.701
H 0.366 -2.077 -0.512
C 0.436 -1.705 0.500
C 0.865 -2.156 2.846
H 0.744 -0.444 4.128
H -0.466 3.780 -3.907
C -0.807 2.806 -2.148
H -1.546 2.879 -1.347
H 0.917 -3.631 1.287
C 0.220 -0.346 0.767
H -1.182 1.665 -4.622
H 2.065 -3.731 3.678
C 0.342 0.083 2.090
H -0.316 -0.659 -1.916
H -0.183 1.657 0.079
C 0.657 -0.807 3.112
H 1.405 -2.616 4.874
SMILES: C=C(/C=C/c1ccc(C)cc1)CN

20
C4H9NO5S
H -1.075 0.489 -1.122
O -0.697 2.880 -0.687
H 1.205 -0.333 -2.346
C 0.717 -1.130 -1.790
O -0.512 -1.391 -2.436
C -0.082 -1.773 0.490
H -0.096 3.070 2.124
C -0.435 2.099 1.771
H -0.872 -2.184 -2.027
O 1.502 1.991 0.077
N -0.437 0.466 -0.336
O -0.102 -1.452 1.793
H -0.509 -2.195 2.257
O -0.487 -2.826 0.067
H 1.364 -2.009 -1.790
S 0.072 1.964 0.091
H 1.437 -0.333 0.076
H -1.517 2.027 1.812
C 0.492 -0.656 -0.363
H 0.031 1.298 2.338
SMILES: CS(=O)(=O)N[C@H](CO)C(=O)O

11
C5H2N2OS
O 1.763 2.793 -0.591
C -0.621 -0.973 0.231
S 0.733 0.109 -1.605
C 0.501 0.873 -0.077
C -0.202 -1.199 -1.056
N -0.219 0.210 0.786
N -2.077 -2.643 1.568
H -0.406 -2.060 -1.670
C -1.426 -1.886 0.984
H 0.865 2.581 1.217
C 1.090 2.195 0.214
SMILES: N#Cc1csc(C=O)n1

38
C16H22
C -0.172 1.195 1.175
H 0.318 -1.216 -2.658
H 0.708 2.450 2.657
C -3.010 -0.355 -1.970
C 2.113 -1.030 1.086
C 0.565 -0.183 -2.399
C -1.556 -0.510 -0.052
H -0.480 1.580 -1.760
H 2.975 2.111 2.284
H 1.736 0.887 -0.968
C -0.274 -0.266 0.721
H -1.139 1.460 1.607
H -2.426 -1.489 1.638
C -3.818 -1.421 0.016
C -2.591 -1.168 0.616
H -1.164 0.824 -3.178
C 1.497 -0.155 -1.196
H -0.031 1.859 0.317
C -0.727 0.611 -2.202
H -0.392 -0.846 1.643
H 2.283 2.106 0.688
H -3.173 -0.034 -2.991
H -4.595 -1.935 0.565
C -4.030 -1.011 -1.292
C 2.332 1.533 1.617
H 0.873 0.747 3.013
H 2.763 -1.842 0.751
C 0.923 1.481 2.203
H 1.671 -1.370 2.026
C -1.773 -0.093 -1.377
H 3.622 -0.077 2.230
C 3.013 0.179 1.360
H 0.693 -1.873 -0.247
H 1.099 0.237 -3.254
H 2.443 -0.627 -1.476
H -4.975 -1.197 -1.781
C 0.984 -0.861 0.057
H 3.716 0.299 0.533
SMILES: c1ccc2c(c1)CCC[C@H]1CCCCC[C@@H]21